## Computed proton affinities (isolated molecules, 298.15 K, ±0.6 kcal/mol)

### C=Cc1cccc(C(=O)NCC2CC2)c1

| ion formed | atom | proton affinity (kcal/mol) |
| --- | --- | --- |
| C=Cc1cccc(C(=[OH+])NCC2CC2)c1 | O | 221.5 |

### C=Cc1cccc(C(=O)NCC=O)c1

| ion formed | atom | proton affinity (kcal/mol) |
| --- | --- | --- |
| C=Cc1cccc(C(=[OH+])NCC=O)c1 | O | 216.4 |